# Binding of pairs of molecules (computed, isolated molecules, best geometry found, against the relaxed molecules far apart, from a machine-learned potential, ±0.4 kJ/mol)

| pair | binding energy (kJ/mol) | closest contact |
| --- | --- | --- |
| CC(=N)CN with acetone (CC(C)=O) | 24.3 | H···O 2.45 Å |
| CC(O)(O)CCl with ammonia (N) | 35.7 | H···N 1.92 Å |
| BCNC(C)=O with fluoromethane (CF) | 26.3 | B···F 1.96 Å |
| C#CCC(C)=N with ethanol (CCO) | 26.7 | N···H 1.97 Å |
| CC[C@@H](C)C#N with water (O) | 23.5 | N···H 2.26 Å |
| N/N=C/S with water (O) | 26.3 | N···H 2.03 Å |